## Conformers of COc1cccc(/C=C\[SiH3])c1, computed (isolated molecules, atoms numbered as in the SMILES, hydrogens last, machine-learned potential, ±0.4 kJ/mol)

conformer,shape,relative energy (kJ/mol)
1,C1-O2-C3-C4 -178°; C6-C7-C8-C9 146°,0.0
2,C1-O2-C3-C4 180°; C6-C7-C8-C9 36°,2.1
3,C1-O2-C3-C4 1°; C6-C7-C8-C9 35°,2.4
4,C1-O2-C3-C4 180°; C6-C7-C8-C9 -91°,12.3